Bonds broken and formed (computed, isolated molecules, 298.15 K, bond dissociation enthalpies in kJ/mol, machine-learned potential, ±2 kJ/mol)

COOCCCC(N)=O + C (methane) -> COCCCC(N)=O + CO (methanol); broken O-O in COOCCCC(N)=O 160.2, C-H in C (methane) 438.0; formed O-C in COCCCC(N)=O 348.9, O-H in CO (methanol) 438.1; ΔH 598.2 - 787.0 = -188.8 kJ/mol

COOCCCF + BrBr (bromine) -> FCBr + COOCCBr; broken C-C in COOCCCF 391.7, Br-Br in BrBr (bromine) 192.5; formed C-Br in FCBr 291.9, C-Br in COOCCBr 300.1; ΔH 584.2 - 592.0 = -7.8 kJ/mol

COOCCCc1ccccc1 + Cl (hydrogen chloride) -> COOCCCl + Cc1ccccc1 (toluene); broken C-C in COOCCCc1ccccc1 331.5, Cl-H in Cl (hydrogen chloride) 431.1; formed C-Cl in COOCCCl 357.2, C-H in Cc1ccccc1 (toluene) 374.7; ΔH 762.6 - 731.9 = 30.7 kJ/mol

COP(=O)(OC)OCCCOC(C)=O + OO (hydrogen peroxide) -> CC(=O)OCCCOO + COP(=O)(O)OC; broken O-P in COP(=O)(OC)OCCCOC(C)=O 483.4, O-O in OO (hydrogen peroxide) 209.5; formed O-O in CC(=O)OCCCOO 194.2, P-O in COP(=O)(O)OC 517.5; ΔH 692.9 - 711.7 = -18.8 kJ/mol

COc1ccc(CCCBr)cc1 + F (hydrogen fluoride) -> COc1ccc(CCF)cc1 + CBr (bromomethane); broken C-C in COc1ccc(CCCBr)cc1 383.1, F-H in F (hydrogen fluoride) 570.3; formed C-F in COc1ccc(CCF)cc1 475.6, C-H in CBr (bromomethane) 420.9; ΔH 953.4 - 896.5 = 56.9 kJ/mol

COc1ccc(CCCS(C)=O)cc1 + [H][H] (hydrogen) -> CCCS(C)=O + COc1ccccc1 (anisole); broken C-C in COc1ccc(CCCS(C)=O)cc1 437.3, H-H in [H][H] (hydrogen) 435.4; formed C-H in CCCS(C)=O 424.8, C-H in COc1ccccc1 (anisole) 475.5; ΔH 872.7 - 900.3 = -27.6 kJ/mol